Calculated positions (Å), a relaxed molecule. Atoms in the order of the SMILES, hydrogens last

OCCC=C=Cc1ccc(C(F)(F)F)cc1

Bonds of each atom but hydrogen, with their lengths:
O1: C2 1.417, H17 0.960
C2: O1 1.417, C3 1.518, H18 1.094, H19 1.088
C3: C2 1.518, C4 1.508, H20 1.094, H21 1.092
C4: C3 1.508, C5 1.307, H22 1.084
C5: C4 1.307, C6 1.316
C6: C5 1.316, C7 1.471, H23 1.085
C7: C6 1.471, C8 1.399, C16 1.396
C8: C7 1.399, C9 1.384, H24 1.083
C9: C8 1.384, C10 1.392, H25 1.080
C10: C9 1.392, C11 1.499, C15 1.390
C11: C10 1.499, F12 1.338, F13 1.336, F14 1.342
F12: C11 1.338
F13: C11 1.336
F14: C11 1.342
C15: C10 1.390, C16 1.388, H26 1.081
C16: C7 1.396, C15 1.388, H27 1.081

Angles: O1–C2–C3 113°, C2–C3–C4 114°, C3–C4–C5 124°, C4–C5–C6 177°, C5–C6–C7 124°, C6–C7–C8 122°, C6–C7–C16 119°, C8–C7–C16 119°, C7–C8–C9 121°, C8–C9–C10 120°, C9–C10–C11 120°, C9–C10–C15 120°, C11–C10–C15 120°, C10–C11–F12 112°, C10–C11–F13 112°, C10–C11–F14 112°, F12–C11–F13 107°, F12–C11–F14 107°, F13–C11–F14 107°, C10–C15–C16 120°, C7–C16–C15 121°

{"atoms": ["O", "C", "C", "C", "C", "C", "C", "C", "C", "C", "C", "F", "F", "F", "C", "C", "H", "H", "H", "H", "H", "H", "H", "H", "H", "H", "H"],
 "positions": [[0.389, -1.726, 2.208], [0.876, -2.992, 1.799], [2.267, -2.919, 1.196], [2.332, -2.18, -0.117], [1.289, -1.715, -0.752], [0.215, -1.216, -1.325], [-0.32, 0.126, -1.048], [0.329, 1.015, -0.184], [-0.212, 2.261, 0.083], [-1.412, 2.638, -0.513], [-1.978, 4.002, -0.258], [-3.313, 4.014, -0.346], [-1.654, 4.46, 0.955], [-1.524, 4.901, -1.145], [-2.065, 1.77, -1.38], [-1.519, 0.521, -1.644], [0.119, -1.24, 1.425], [0.186, -3.464, 1.094], [0.906, -3.604, 2.698], [2.648, -3.934, 1.049], [2.937, -2.429, 1.906], [3.313, -2.029, -0.554], [-0.331, -1.823, -2.039], [1.263, 0.721, 0.278], [0.29, 2.938, 0.759], [-2.999, 2.063, -1.838], [-2.032, -0.158, -2.311]]}